Computed enthalpies of isomers (isolated molecules, 298.15 K)

**C12H12N2O2 (±0.03 eV)**

isomer	relative enthalpy (eV)
CC(=O)Nc1ccc2c(C(C)=O)c[nH]c2c1	0.000
CC(=O)Nc1c[nH]c2cc(C(C)=O)ccc12	0.136
Cc1ccc(-c2cc(CC(=O)O)[nH]n2)cc1	0.451
Cc1ccc(-c2cc(CC(=O)O)n[nH]2)cc1	0.488
COC(=O)c1cc(-c2ccc(C)cc2)n[nH]1	0.875
CC(=O)Oc1cc(-c2ccc(C)cc2)[nH]n1	0.963
CC(=O)Oc1cc(-c2ccc(C)cc2)n[nH]1	0.979
COC(=O)c1cc(-c2ccc(C)cc2)[nH]n1	0.992
CC(=O)Oc1ccc2nc(C3CC3)[nH]c2c1	1.008
CC(=O)Oc1nc2ccc(C3CC3)cc2[nH]1	1.049
COC(=O)c1nc2ccc(C3CC3)cc2[nH]1	1.175
CC(=O)Cc1cc(Oc2ccccc2)[nH]n1	1.836

**C8H8O2 (±0.02 eV)**

isomer	relative enthalpy (eV)
C=CC(=O)CC(=O)C#CC	0.000
C#CCC(=O)CC(=O)C=C	0.077

**C11H12O3 (±0.01 eV)**

isomer	relative enthalpy (eV)
O=C(O)[C@H](Cc1ccccc1)[C@@H]1CO1	0.000
O=C(O)[C@H](Cc1ccccc1)[C@H]1CO1	0.016

**C9H11F3O (±0.01 eV)**

isomer	relative enthalpy (eV)
C=CC/C=C/OCC(=C)C(F)(F)F	0.000
C=CC/C=C\OCC(=C)C(F)(F)F	0.018

**C15H22N2 (±0.03 eV)**

isomer	relative enthalpy (eV)
CC(C)(C)c1ccc2nc(C(C)(C)C)[nH]c2c1	0.000
c1ccc2c(c1)CC(NC[C@H]1CCCNC1)C2	1.166
c1ccc2c(c1)CCC[C@H](CN1CCNC1)C2	1.390
CN(c1ccccc1)[C@]12CCCCC[C@H]1CN2	2.218

**C8H15NOS (±0.009 eV)**

isomer	relative enthalpy (eV)
CS[C@H]1CC[C@@H](NC(C)=O)C1	0.000
CS[C@H]1CC[C@H](NC(C)=O)C1	0.080